**Computed isomers (gas phase, 298.15 K, from a machine-learned potential, ±0.012 eV)**

C7H9F3O2S

| isomer | enthalpy above the lowest of these (eV) |
| --- | --- |
| C[S@@](=O)C1=CCC[C@@H]1OC(F)(F)F | 0.035 |
| C[S@@](=O)C1=CCC[C@H]1OC(F)(F)F | 0.000 |

C11H20N6O4S3

| isomer | enthalpy above the lowest of these (eV) |
| --- | --- |
| CC(C)CCOc1nnnn1C(=O)N[C@@H]1CCS[C@H](S(N)(=O)=O)S1 | 0.219 |
| CC(C)CCOc1nnnn1C(=O)N[C@@H]1CCS[C@@H](S(N)(=O)=O)S1 | 0.000 |